Calculated bond strengths (isolated molecules, 298.15 K, from a machine-learned potential, ±0.6 kcal/mol):

NC(=O)c1ccc2cccc(C(=O)O)c2c1

| bond | radicals formed | bond dissociation enthalpy (kcal/mol) |
| --- | --- | --- |
| C-N | amino radical ([NH2]) + O=[C]c1ccc2cccc(C(=O)O)c2c1 | 99.2 |
| C-C | N[C]=O + O=C(O)c1cccc2cc[c]cc12 | 101.5 |
| C-C | NC(=O)c1ccc2ccc[c]c2c1 + O=[C]O | 105.5 |
| C-O | NC(=O)c1ccc2cccc([C]=O)c2c1 + hydroxyl radical ([OH]) | 107.8 |
| N-H | [NH]C(=O)c1ccc2cccc(C(=O)O)c2c1 + hydrogen atom ([H]) | 111.6 |
| C-H | NC(=O)c1[c]cc2cccc(C(=O)O)c2c1 + hydrogen atom ([H]) | 113.3 |
| C-H | NC(=O)c1c[c]c2cccc(C(=O)O)c2c1 + hydrogen atom ([H]) | 113.2 |
| C-H | NC(=O)c1ccc2[c]ccc(C(=O)O)c2c1 + hydrogen atom ([H]) | 113.2 |
| C-H | NC(=O)c1ccc2c[c]cc(C(=O)O)c2c1 + hydrogen atom ([H]) | 113.4 |
| C-H | NC(=O)c1ccc2cc[c]c(C(=O)O)c2c1 + hydrogen atom ([H]) | 113.3 |
| O-H | NC(=O)c1ccc2cccc(C([O])=O)c2c1 + hydrogen atom ([H]) | 109.0 |
| C-H | NC(=O)c1[c]c2c(C(=O)O)cccc2cc1 + hydrogen atom ([H]) | 109.5 |

NC(=O)c1ccc2cccc(C(F)(F)F)c2c1

| bond | radicals formed | bond dissociation enthalpy (kcal/mol) |
| --- | --- | --- |
| C-N | amino radical ([NH2]) + O=[C]c1ccc2cccc(C(F)(F)F)c2c1 | 98.6 |
| C-C | N[C]=O + FC(F)(F)c1cccc2cc[c]cc12 | 101.0 |
| C-C | NC(=O)c1ccc2ccc[c]c2c1 + F[C](F)F | 109.8 |
| C-F | NC(=O)c1ccc2cccc([C](F)F)c2c1 + fluorine atom ([F]) | 118.2 |
| N-H | [NH]C(=O)c1ccc2cccc(C(F)(F)F)c2c1 + hydrogen atom ([H]) | 111.0 |
| C-H | NC(=O)c1[c]cc2cccc(C(F)(F)F)c2c1 + hydrogen atom ([H]) | 112.3 |
| C-H | NC(=O)c1c[c]c2cccc(C(F)(F)F)c2c1 + hydrogen atom ([H]) | 113.4 |
| C-H | NC(=O)c1ccc2[c]ccc(C(F)(F)F)c2c1 + hydrogen atom ([H]) | 113.5 |
| C-H | NC(=O)c1ccc2c[c]cc(C(F)(F)F)c2c1 + hydrogen atom ([H]) | 113.6 |
| C-H | NC(=O)c1ccc2cc[c]c(C(F)(F)F)c2c1 + hydrogen atom ([H]) | 114.1 |
| C-H | NC(=O)c1[c]c2c(C(F)(F)F)cccc2cc1 + hydrogen atom ([H]) | 110.9 |

NC(=O)c1ccc2cccc(C3CC3)c2c1

| bond | radicals formed | bond dissociation enthalpy (kcal/mol) |
| --- | --- | --- |
| C-N | amino radical ([NH2]) + O=[C]c1ccc2cccc(C3CC3)c2c1 | 97.6 |
| C-C | N[C]=O + [c]1ccc2cccc(C3CC3)c2c1 | 101.0 |
| C-C | NC(=O)c1ccc2ccc[c]c2c1 + [CH]1CC1 | 112.7 |
| N-H | [NH]C(=O)c1ccc2cccc(C3CC3)c2c1 + hydrogen atom ([H]) | 110.1 |
| C-H | NC(=O)c1[c]cc2cccc(C3CC3)c2c1 + hydrogen atom ([H]) | 111.0 |
| C-H | NC(=O)c1c[c]c2cccc(C3CC3)c2c1 + hydrogen atom ([H]) | 113.1 |
| C-H | NC(=O)c1ccc2[c]ccc(C3CC3)c2c1 + hydrogen atom ([H]) | 113.4 |
| C-H | NC(=O)c1ccc2c[c]cc(C3CC3)c2c1 + hydrogen atom ([H]) | 112.7 |
| C-H | NC(=O)c1ccc2cc[c]c(C3CC3)c2c1 + hydrogen atom ([H]) | 112.7 |
| C-H | NC(=O)c1ccc2cccc([C]3CC3)c2c1 + hydrogen atom ([H]) | 95.2 |
| C-H | NC(=O)c1ccc2cccc(C3[CH]C3)c2c1 + hydrogen atom ([H]) | 108.7 |
| C-H | NC(=O)c1[c]c2c(C3CC3)cccc2cc1 + hydrogen atom ([H]) | 110.7 |

NC(=O)c1ccc2cccc(C=O)c2c1

| bond | radicals formed | bond dissociation enthalpy (kcal/mol) |
| --- | --- | --- |
| C-N | amino radical ([NH2]) + O=[C]c1ccc2cccc(C=O)c2c1 | 99.3 |
| C-C | N[C]=O + O=Cc1cccc2cc[c]cc12 | 101.4 |
| C-C | NC(=O)c1ccc2ccc[c]c2c1 + formyl radical ([CH]=O) | 99.1 |
| N-H | [NH]C(=O)c1ccc2cccc(C=O)c2c1 + hydrogen atom ([H]) | 111.8 |
| C-H | NC(=O)c1[c]cc2cccc(C=O)c2c1 + hydrogen atom ([H]) | 113.4 |
| C-H | NC(=O)c1c[c]c2cccc(C=O)c2c1 + hydrogen atom ([H]) | 113.2 |
| C-H | NC(=O)c1ccc2[c]ccc(C=O)c2c1 + hydrogen atom ([H]) | 113.3 |
| C-H | NC(=O)c1ccc2c[c]cc(C=O)c2c1 + hydrogen atom ([H]) | 113.4 |
| C-H | NC(=O)c1ccc2cc[c]c(C=O)c2c1 + hydrogen atom ([H]) | 113.4 |
| C-H | NC(=O)c1ccc2cccc([C]=O)c2c1 + hydrogen atom ([H]) | 90.7 |
| C-H | NC(=O)c1[c]c2c(C=O)cccc2cc1 + hydrogen atom ([H]) | 109.9 |